# Calculated bonds broken and formed (gas phase, 298.15 K, bond dissociation enthalpies in kcal/mol, ±0.6 kcal/mol)

COC(O)(Cc1ccc(N)cc1)C(C)=O + OO (hydrogen peroxide) → COC(O)(Cc1ccc(N)cc1)C(=O)O + CO (methanol): ΔH -64.7 kcal/mol
  broken: C-C in COC(O)(Cc1ccc(N)cc1)C(C)=O 86.2, O-O in OO (hydrogen peroxide) 50.1
  formed: C-O in COC(O)(Cc1ccc(N)cc1)C(=O)O 109.2, C-O in CO (methanol) 91.8

CC(=O)Nc1cccc(S(=O)(=O)NCC(C)C)c1 + [H][H] (hydrogen) → CC(N)=O (acetamide) + CC(C)CNS(=O)(=O)c1ccccc1: ΔH -10.1 kcal/mol
  broken: N-C in CC(=O)Nc1cccc(S(=O)(=O)NCC(C)C)c1 110.4, H-H in [H][H] (hydrogen) 104.1
  formed: N-H in CC(N)=O (acetamide) 111.6, C-H in CC(C)CNS(=O)(=O)c1ccccc1 113.0

CC(C)(C)COC(=O)C(O)C(N)=O + OO (hydrogen peroxide) → NC(=O)O + CC(C)(C)COC(=O)C(O)O: ΔH -70.8 kcal/mol
  broken: C-C in CC(C)(C)COC(=O)C(O)C(N)=O 73.4, O-O in OO (hydrogen peroxide) 50.1
  formed: C-O in NC(=O)O 109.2, C-O in CC(C)(C)COC(=O)C(O)O 85.1

O=C(CCc1ccccc1)CO[N+](=O)[O-] + C (methane) → CC(=O)CCc1ccccc1 + CO[N+](=O)[O-] (methyl nitrate): ΔH 1.9 kcal/mol
  broken: C-C in O=C(CCc1ccccc1)CO[N+](=O)[O-] 82.0, C-H in C (methane) 104.7
  formed: C-C in CC(=O)CCc1ccccc1 84.6, C-H in CO[N+](=O)[O-] (methyl nitrate) 100.2